**Computed electron affinities of radicals (isolated molecules, 298.15 K, ±0.5 kcal/mol)**

radical,anion,electron affinity (kcal/mol)
[CH2]C(=O)Nc1cc(N)c(C#N)o1,[CH2-]C(=O)Nc1cc(N)c(C#N)o1,55.8
CC(=O)[N]c1cc(N)c(C#N)o1,CC(=O)[N-]c1cc(N)c(C#N)o1,69.0
CC(=O)Nc1cc([NH])c(C#N)o1,CC(=O)Nc1cc([NH-])c(C#N)o1,54.9
[NH]Cc1coc(C#CC#CF)n1,[NH-]Cc1coc(C#CC#CF)n1,27.9
[CH2]C(=O)NC1CC(Cc2ccccc2)CO1,[CH2-]C(=O)NC1CC(Cc2ccccc2)CO1,43.4
CC(=O)[N]C1CC(Cc2ccccc2)CO1,CC(=O)[N-]C1CC(Cc2ccccc2)CO1,66.6